Electron affinities of radicals (calculated, gas phase, 298.15 K, ±2 kJ/mol)

{"radical": "CC(C)[CH]C(=O)c1cccc(C=O)c1", "anion": "CC(C)[CH-]C(=O)c1cccc(C=O)c1", "electron_affinity_kj_per_mol": 223.4}